Calculated geometry (isolated molecules, Å, at the energy minimum)

50
C16H28N4S2
C -3.27 -2.95 -4.14
H -1.90 -0.90 -3.39
H -1.19 -3.33 -4.15
H 2.09 3.46 4.07
S -4.76 -2.96 -3.12
H -1.95 -3.82 -2.65
C -4.41 -1.65 -1.93
H 0.31 -1.35 -3.95
H 0.54 2.12 4.74
C -1.47 -1.71 -2.79
H 3.62 1.42 1.41
H -3.26 -3.06 -0.79
H 2.09 -0.20 3.55
H -5.35 -1.53 -1.40
H 1.20 2.69 -0.19
H 0.37 0.13 3.46
H 0.62 4.09 0.73
C 2.93 2.01 2.02
C -1.92 -1.45 -1.34
H 3.31 3.60 0.55
H -0.27 1.85 1.50
C 1.18 3.16 0.80
C 3.52 2.20 3.42
H -1.92 -0.37 -1.17
C 1.48 1.60 4.60
H 4.32 2.95 3.39
C 1.36 0.60 3.45
C -3.29 -1.98 -0.94
H -4.22 -0.71 -2.46
N 1.63 0.13 1.12
S -0.73 -2.14 -0.15
C 2.59 3.35 1.33
H 1.69 1.05 5.52
H 1.58 -1.67 -0.33
H 3.98 1.27 3.77
H 1.69 -0.33 -2.26
N 0.65 0.07 0.38
C 1.58 1.27 2.10
C 0.06 -1.60 -2.92
H -3.29 -2.07 -4.78
C 0.66 -0.57 -1.97
N 0.59 2.28 1.82
N 2.53 2.62 4.40
H 2.60 4.16 2.07
H 0.51 -2.58 -2.71
H 0.09 0.36 -2.01
H -3.40 -3.83 -4.78
C -1.94 -3.03 -3.41
H -3.53 -1.54 0.03
C 0.68 -1.08 -0.53
SMILES: C1C[C@@]2(/N=N/[C@@H]3CC[C@H]4CCSCC[C@H]4S3)NCC[C@H]2CN1

50
C16H28N4S2
N -1.10 3.60 4.28
H 0.93 -2.78 -6.34
H -1.67 -0.64 -2.26
H -1.22 1.74 5.17
C 1.48 -2.17 -4.36
C 0.33 3.52 3.97
S 0.11 -2.06 -0.55
C -1.78 -1.48 -4.22
H 0.24 3.40 1.82
H -1.37 -0.55 -4.63
C -0.09 -2.09 -2.37
H -0.43 -0.72 4.91
H -2.85 -1.45 -4.39
H -1.57 4.15 3.58
H -2.20 -2.31 -2.28
C 1.06 -1.37 -3.12
C -0.04 1.44 2.61
C 0.52 -2.17 -5.54
H 0.81 2.99 4.78
H -0.13 -1.51 3.37
C 0.62 2.81 2.65
S -1.14 -2.82 -5.25
H -2.13 1.84 2.26
H 1.70 2.69 2.51
H 2.16 0.86 -1.41
H -2.57 -0.22 4.00
H -0.02 -3.16 -2.60
C 2.29 -1.14 -2.24
H 2.61 -2.11 -1.85
H 2.43 -1.76 -4.73
H 1.68 -3.20 -4.05
C -1.49 -1.61 -2.73
C -1.68 2.27 4.33
H 0.69 -0.39 -3.45
H 0.41 -1.16 -5.94
C 2.04 -0.18 -1.08
H 2.77 -0.36 -0.29
N -0.05 1.03 1.17
H 0.73 4.54 3.94
C -1.50 1.44 3.06
C 0.64 -0.33 -0.48
N 0.58 0.50 3.52
N 0.66 0.05 0.93
C -1.75 -0.05 3.30
H -2.00 -0.55 2.37
H 1.42 0.12 3.11
H -2.75 2.36 4.55
C -0.40 -0.56 3.84
H 3.10 -0.75 -2.85
H -0.09 0.29 -1.01
SMILES: C1C[C@@]2(/N=N/[C@H]3CC[C@H]4CCSCC[C@@H]4S3)NCC[C@H]2CN1

28
C8H12N4O2S2
O -0.96 -0.35 -0.33
H 2.82 -1.28 -1.92
C 1.55 0.27 -1.57
C 1.58 -1.84 -0.41
N -3.19 -0.56 0.41
H -0.70 1.92 -1.36
H -2.15 1.84 0.87
C 1.02 -1.20 0.85
N -3.90 -1.48 0.87
S -0.29 3.33 0.54
H 1.85 -0.86 1.48
H 0.81 2.83 -1.46
O -3.10 -2.62 0.98
C -1.30 2.16 1.46
C 0.18 0.03 0.51
H 0.75 -2.24 -1.01
N -1.85 -2.33 0.54
C 0.98 1.00 -0.35
H 0.72 -0.05 -2.22
H 1.82 1.33 0.26
H 0.42 -1.91 1.42
N 2.37 -0.85 -1.13
S -0.40 0.72 2.08
H 2.17 0.96 -2.13
C 0.19 2.22 -0.80
C -1.92 -1.07 0.21
H -1.67 2.68 2.34
H 2.22 -2.67 -0.13
SMILES: C1C[C@@]2(Oc3nnon3)SCSC[C@@H]2CN1

28
C8H12N4O2S2
H -3.30 -0.33 -0.43
S 1.03 1.25 -0.60
H -2.49 0.04 -2.58
H 2.37 2.47 0.89
H -1.01 0.37 3.08
H -1.52 1.38 -1.98
H -1.68 1.93 0.46
C 1.76 1.58 1.02
C 2.01 -1.52 -0.45
O 4.03 -1.88 -0.87
C -2.08 0.92 0.61
N 3.17 -1.58 0.13
H -0.08 -0.61 -2.33
C -0.94 -0.04 0.97
C -0.26 0.32 2.29
N 3.31 -1.97 -2.06
H 2.41 0.75 1.31
H -2.77 0.97 1.45
H 0.47 -0.44 2.57
C -0.75 -0.57 -1.47
N -2.81 0.54 -0.59
O 0.88 -1.33 0.21
H -1.14 -1.58 -1.31
N 2.10 -1.77 -1.81
C 0.02 -0.20 -0.21
H -1.37 -1.03 1.11
C -1.91 0.39 -1.73
S 0.57 1.93 2.31
SMILES: C1C[C@@]2(Oc3nnon3)SCSC[C@H]2CN1